Deprotonation enthalpies, calculated (gas phase, 298.15 K, from a machine-learned potential, ±0.5 kcal/mol)

C#Cc1cc(Cl)ccn1:

ion formed	atom	deprotonation enthalpy (kcal/mol)
[C-]#Cc1cc(Cl)ccn1	C	364.3

C#Cc1cc(F)ccn1:

ion formed	atom	deprotonation enthalpy (kcal/mol)
[C-]#Cc1cc(F)ccn1	C	365.1

C#Cc1cc(N(C)C)ccn1:

ion formed	atom	deprotonation enthalpy (kcal/mol)
[C-]#Cc1cc(N(C)C)ccn1	C	371.9

C#Cc1cc(N)ccn1:

ion formed	atom	deprotonation enthalpy (kcal/mol)
C#Cc1cc([NH-])ccn1	N	352.7
[C-]#Cc1cc(N)ccn1	C	370.9